## Reaction enthalpies from bond strengths (calculated, gas phase, 298.15 K, bond dissociation enthalpies in kJ/mol, ±2 kJ/mol)

CC=NCS(C)(=O)=O + Br → CBr + C=NCS(C)(=O)=O: ΔH 49.5 kJ/mol
  broken: C-C in CC=NCS(C)(=O)=O 394.4, Br-H in Br 364.7
  formed: C-Br in CBr 293.5, C-H in C=NCS(C)(=O)=O 416.1